Bond strengths, calculated (gas phase, 298.15 K, machine-learned potential, ±0.02 eV)

CC1CCC(=O)C(CN)C1

bond	radicals formed	bond dissociation enthalpy (eV)
C-C	CC1C[CH]C(=O)CC1 + [CH2]N	3.262
C-N	[CH2]C1CC(C)CCC1=O + amino radical ([NH2])	3.782
C-C	methyl radical ([CH3]) + NCC1C[CH]CCC1=O	3.882
C-H	CC1CCC(=O)[C](CN)C1 + hydrogen atom ([H])	3.902
C-H	CC1C[CH]C(=O)C(CN)C1 + hydrogen atom ([H])	3.983
C-H	CC1CCC(=O)C([CH]N)C1 + hydrogen atom ([H])	4.001
C-H	C[C]1CCC(=O)C(CN)C1 + hydrogen atom ([H])	4.230
C-H	CC1[CH]CC(=O)C(CN)C1 + hydrogen atom ([H])	4.292
C-H	CC1[CH]C(CN)C(=O)CC1 + hydrogen atom ([H])	4.297
N-H	CC1CCC(=O)C(C[NH])C1 + hydrogen atom ([H])	4.388
C-H	[CH2]C1CCC(=O)C(CN)C1 + hydrogen atom ([H])	4.442

CC(=O)NCC(CN)c1ccc(F)cc1

bond	radicals formed	bond dissociation enthalpy (eV)
C-C	CC(=O)NC[CH]c1ccc(F)cc1 + [CH2]N	3.226
C-C	[CH2]NC(C)=O + NC[CH]c1ccc(F)cc1	3.235
C-N	[CH2]C(CNC(C)=O)c1ccc(F)cc1 + amino radical ([NH2])	3.785
C-C	methyl radical ([CH3]) + NCC(CN[C]=O)c1ccc(F)cc1	3.868
C-H	CC(=O)NC[C](CN)c1ccc(F)cc1 + hydrogen atom ([H])	3.912
C-H	CC(=O)NCC([CH]N)c1ccc(F)cc1 + hydrogen atom ([H])	3.938
C-H	CC(=O)N[CH]C(CN)c1ccc(F)cc1 + hydrogen atom ([H])	4.138
C-N	CC([NH])=O + [CH2]C(CN)c1ccc(F)cc1	4.246
C-H	[CH2]C(=O)NCC(CN)c1ccc(F)cc1 + hydrogen atom ([H])	4.270
C-N	acetyl radical (C[C]=O) + [NH]CC(CN)c1ccc(F)cc1	4.282
N-H	CC(=O)NCC(C[NH])c1ccc(F)cc1 + hydrogen atom ([H])	4.402
C-C	CC(=O)NC[CH]CN + Fc1cc[c]cc1	4.543
N-H	CC(=O)[N]CC(CN)c1ccc(F)cc1 + hydrogen atom ([H])	4.702
C-H	CC(=O)NCC(CN)c1[c]cc(F)cc1 + hydrogen atom ([H])	4.893
C-H	CC(=O)NCC(CN)c1c[c]c(F)cc1 + hydrogen atom ([H])	4.988
C-F	CC(=O)NCC(CN)c1cc[c]cc1 + fluorine atom ([F])	5.488